Computed geometry (isolated molecules, Å, at the energy minimum)

32
C15H15NO
H 1.32 2.63 0.56
C 2.43 1.17 -2.83
C -2.55 -1.99 0.70
H 1.50 -0.64 -2.20
H -3.10 -2.10 -0.23
H -0.38 1.57 1.40
C 1.74 0.38 -1.94
C -0.98 -0.39 2.04
C 1.32 0.89 -0.71
H -0.50 -1.29 2.43
H -2.46 0.13 0.59
H -4.15 -3.05 1.82
O -0.89 -0.96 -1.48
H 2.75 0.78 -3.79
H -1.06 -3.25 1.79
H -2.18 -4.18 0.72
N 4.04 3.99 -4.17
C -0.73 -0.60 -0.34
H 0.89 0.73 2.29
H 1.18 -0.87 0.47
C -1.77 -0.71 0.77
C 0.09 0.60 1.57
C 1.62 2.21 -0.39
C 3.46 3.32 -3.43
C 2.73 2.50 -2.51
H -3.00 -2.10 2.87
H 2.56 4.04 -1.02
C 2.33 3.02 -1.28
H -1.61 0.02 2.84
C -3.18 -2.59 1.92
C 0.56 0.01 0.24
C -2.00 -3.27 1.27
SMILES: N#Cc1ccc([C@H]2CC[C@H](C3CC3)C2=O)cc1

32
C15H15NO
C 2.05 -2.01 0.57
H 2.29 0.72 0.14
C 1.15 -0.53 -1.09
H -0.51 0.63 2.27
H -2.17 2.43 2.50
C -1.51 2.40 1.64
C -0.92 -2.59 -1.93
H 1.92 -2.96 1.09
H -0.83 4.15 -1.18
C 0.18 2.36 -0.56
C -2.57 4.45 0.81
O 0.91 -0.05 -2.17
H -1.26 -1.03 -0.40
C 0.08 -2.77 -0.83
C 1.39 -2.01 -0.82
H -1.43 -3.47 -2.29
C 1.30 0.25 0.23
C -0.58 1.39 1.50
H 1.92 -0.52 2.18
N -3.35 5.30 0.93
H 3.12 -1.82 0.47
H 0.84 2.34 -1.42
H 2.04 -2.41 -1.60
C -0.75 3.37 -0.43
H -1.97 -2.65 0.04
H 0.38 -1.14 1.60
C -1.24 -2.10 -0.54
C 0.28 1.35 0.40
C 1.38 -0.84 1.29
C -1.61 3.40 0.67
H 0.18 -3.78 -0.44
H -0.70 -1.84 -2.67
SMILES: N#Cc1ccc([C@H]2CC[C@@H](C3CC3)C2=O)cc1